## Conformers, computed (gas phase, atoms numbered as in the SMILES, hydrogens last, from a machine-learned potential, ±0.004 eV)

### CC(C)C/C=C\C(=O)CC(N)=O

conformer  shape                                                                                                                         relative energy (eV)
1          C1-C2-C4-C5 -176°; C2-C4-C5-C6 88°; C5-C6-C7-O8 -15°; C6-C7-C9-C10 137°; C7-C9-C10-N11 45°; hydrogen bond N11-H···O8 2.01 Å   0.000
2          C1-C2-C4-C5 -61°; C2-C4-C5-C6 -89°; C5-C6-C7-O8 14°; C6-C7-C9-C10 154°; C7-C9-C10-N11 33°; hydrogen bond N11-H···O8 1.96 Å    0.003
3          C1-C2-C4-C5 -172°; C2-C4-C5-C6 -118°; C5-C6-C7-O8 -5°; C6-C7-C9-C10 128°; C7-C9-C10-N11 49°; hydrogen bond N11-H···O8 2.05 Å  0.017
4          C1-C2-C4-C5 -66°; C2-C4-C5-C6 105°; C5-C6-C7-O8 -9°; C6-C7-C9-C10 159°; C7-C9-C10-N11 32°; hydrogen bond N11-H···O8 1.96 Å    0.035
5          C1-C2-C4-C5 60°; C2-C4-C5-C6 108°; C5-C6-C7-O8 -14°; C6-C7-C9-C10 -156°; C7-C9-C10-N11 -32°; hydrogen bond N11-H···O8 1.96 Å  0.035

### N#CCNC(=O)NCC=O

conformer  shape                                                                                     relative energy (eV)
1          C2-C3-N4-C5 83°; C3-N4-C5-O6 15°; N4-C5-N7-C8 -171°; C5-N7-C8-C9 160°; N7-C8-C9-O10 -3°   0.000
2          C2-C3-N4-C5 169°; C3-N4-C5-O6 -11°; N4-C5-N7-C8 171°; C5-N7-C8-C9 -157°; N7-C8-C9-O10 3°  0.026

### COCNC(=O)Cc1cccs1

conformer  shape                                                                                    relative energy (eV)
1          C1-O2-C3-N4 68°; O2-C3-N4-C5 -102°; C3-N4-C5-O6 -6°; N4-C5-C7-C8 -27°; C5-C7-C8-C9 99°   0.000
2          C1-O2-C3-N4 -70°; O2-C3-N4-C5 102°; C3-N4-C5-O6 2°; N4-C5-C7-C8 -6°; C5-C7-C8-C9 90°     0.007
3          C1-O2-C3-N4 -69°; O2-C3-N4-C5 100°; C3-N4-C5-O6 11°; N4-C5-C7-C8 83°; C5-C7-C8-C9 -112°  0.049
4          C1-O2-C3-N4 -177°; O2-C3-N4-C5 91°; C3-N4-C5-O6 10°; N4-C5-C7-C8 18°; C5-C7-C8-C9 -93°   0.091

### CCCC(=O)C[C@@H](O)c1ccc(C)cc1

conformer  shape                                                                                                                      relative energy (eV)
1          C1-C2-C3-C4 180°; C2-C3-C4-O5 -6°; C3-C4-C6-C7 169°; C4-C6-C7-O8 62°; C6-C7-O8-H26 -61°; hydrogen bond O8-H···O5 2.04 Å    0.000
2          C1-C2-C3-C4 71°; C2-C3-C4-O5 14°; C3-C4-C6-C7 178°; C4-C6-C7-O8 60°; C6-C7-O8-H26 -63°; hydrogen bond O8-H···O5 2.08 Å     0.004
3          C1-C2-C3-C4 71°; C2-C3-C4-O5 14°; C3-C4-C6-C7 -179°; C4-C6-C7-O8 60°; C6-C7-O8-H26 -64°; hydrogen bond O8-H···O5 2.09 Å    0.004
4          C1-C2-C3-C4 180°; C2-C3-C4-O5 -3°; C3-C4-C6-C7 -112°; C4-C6-C7-O8 -65°; C6-C7-O8-H26 34°; hydrogen bond O8-H···O5 1.99 Å   0.004
5          C1-C2-C3-C4 178°; C2-C3-C4-O5 -112°; C3-C4-C6-C7 169°; C4-C6-C7-O8 63°; C6-C7-O8-H26 -60°; hydrogen bond O8-H···O5 2.04 Å  0.038

### O=CC/C=N/Cc1ccccc1

conformer  shape                                                                  relative energy (eV)
1          O1-C2-C3-C4 -2°; C2-C3-C4-N5 112°; C4-N5-C6-C7 109°; N5-C6-C7-C8 131°  0.000
2          O1-C2-C3-C4 2°; C2-C3-C4-N5 127°; C4-N5-C6-C7 -120°; N5-C6-C7-C8 120°  0.013
3          O1-C2-C3-C4 2°; C2-C3-C4-N5 127°; C4-N5-C6-C7 122°; N5-C6-C7-C8 56°    0.021
4          O1-C2-C3-C4 0°; C2-C3-C4-N5 125°; C4-N5-C6-C7 -124°; N5-C6-C7-C8 30°   0.028

### O=CC/C=N\Cc1ccccc1

conformer  shape                                                                     relative energy (eV)
1          O1-C2-C3-C4 -107°; C2-C3-C4-N5 -103°; C4-N5-C6-C7 74°; N5-C6-C7-C8 -133°  0.000
2          O1-C2-C3-C4 2°; C2-C3-C4-N5 -167°; C4-N5-C6-C7 -73°; N5-C6-C7-C8 143°     0.027
3          O1-C2-C3-C4 -118°; C2-C3-C4-N5 83°; C4-N5-C6-C7 88°; N5-C6-C7-C8 48°      0.029
4          O1-C2-C3-C4 -2°; C2-C3-C4-N5 -119°; C4-N5-C6-C7 71°; N5-C6-C7-C8 15°      0.034